**Reaction energies (calculated, gas phase, 298.15 K, from a machine-learned potential, ±0.5 kcal/mol)**

{"reaction": "CN=NCC(=O)O + ClCl -> O=C(O)CN=NCCl + Cl", "type": "chlorination of a saturated carbon", "delta_h_kcal_per_mol": -26.0, "gibbs_energy_of_reaction_kcal_per_mol": -25.4}
{"reaction": "CN=NCC(C)(C)C + C -> CC(C)C + CCN=NC", "type": "exchange of groups with methane", "delta_h_kcal_per_mol": 5.0, "gibbs_energy_of_reaction_kcal_per_mol": 3.2}
{"reaction": "CN=NCC(C)=O + O -> CN=NCC(C)(O)O", "type": "hydration of the carbonyl group", "delta_h_kcal_per_mol": -8.1, "gibbs_energy_of_reaction_kcal_per_mol": 4.2}
{"reaction": "CN=NCC(N)=O + O -> CN=NCC(=O)O + N", "type": "hydrolysis of the C(=O)-N bond", "delta_h_kcal_per_mol": 3.9, "gibbs_energy_of_reaction_kcal_per_mol": 4.0}